Conformers (calculated, gas phase, atoms numbered as in the SMILES, hydrogens last, machine-learned potential, ±0.1 kcal/mol)

COCC(=O)C[C@@H](O)c1cccs1

conformer	shape	energy above the lowest (kcal/mol)
1	C1-O2-C3-C4 179°; O2-C3-C4-O5 170°; C3-C4-C6-C7 175°; C4-C6-C7-O8 61°; C6-C7-O8-H22 -61°; hydrogen bond O8-H···O5 2.06 Å	0.00
2	C1-O2-C3-C4 -74°; O2-C3-C4-O5 -3°; C3-C4-C6-C7 170°; C4-C6-C7-O8 62°; C6-C7-O8-H22 -62°; hydrogen bond O8-H···O5 2.06 Å	1.21
3	C1-O2-C3-C4 -178°; O2-C3-C4-O5 -164°; C3-C4-C6-C7 167°; C4-C6-C7-O8 166°; C6-C7-O8-H22 175°	1.35
4	C1-O2-C3-C4 75°; O2-C3-C4-O5 -3°; C3-C4-C6-C7 113°; C4-C6-C7-O8 177°; C6-C7-O8-H22 174°	2.01
5	C1-O2-C3-C4 -178°; O2-C3-C4-O5 2°; C3-C4-C6-C7 -117°; C4-C6-C7-O8 -64°; C6-C7-O8-H22 38°; hydrogen bond O8-H···O5 1.97 Å	2.05

CC(C)(C)[C@@H]1CC[C@@H](CN)C1

conformer	shape	energy above the lowest (kcal/mol)
1	C1-C2-C5-C6 65°; C7-C8-C9-N10 -178°; C8-C9-N10-H29 -66°	0.00
2	C1-C2-C5-C6 -60°; C7-C8-C9-N10 -64°; C8-C9-N10-H29 -178°	0.09
3	C1-C2-C5-C6 -57°; C7-C8-C9-N10 -63°; C8-C9-N10-H29 58°	0.15
4	C1-C2-C5-C6 62°; C7-C8-C9-N10 -179°; C8-C9-N10-H29 59°	0.23
5	C1-C2-C5-C6 -173°; C7-C8-C9-N10 -63°; C8-C9-N10-H29 -65°	0.34

C#Cc1cccc(OC[N+](=O)[O-])c1

conformer	shape	energy above the lowest (kcal/mol)
1	C6-C7-O8-C9 172°; C7-O8-C9-N10 78°; O8-C9-N10-O11 7°	0.00
2	C6-C7-O8-C9 -8°; C7-O8-C9-N10 78°; O8-C9-N10-O11 -173°	0.06
3	C6-C7-O8-C9 177°; C7-O8-C9-N10 -175°; O8-C9-N10-O11 -177°	3.26
4	C6-C7-O8-C9 -3°; C7-O8-C9-N10 -176°; O8-C9-N10-O11 2°	3.57
5	C6-C7-O8-C9 0°; C7-O8-C9-N10 180°; O8-C9-N10-O11 89°	4.74

CO[C@@H](CC=O)Cc1ccc([N+](=O)[O-])cc1

conformer	shape	energy above the lowest (kcal/mol)
1	C1-O2-C3-C4 86°; O2-C3-C4-C5 -168°; C3-C4-C5-O6 1°; O2-C3-C7-C8 70°; C3-C7-C8-C9 -86°	0.00
2	C1-O2-C3-C4 128°; O2-C3-C4-C5 -70°; C3-C4-C5-O6 -13°; O2-C3-C7-C8 59°; C3-C7-C8-C9 -92°	0.23
3	C1-O2-C3-C4 78°; O2-C3-C4-C5 -175°; C3-C4-C5-O6 3°; O2-C3-C7-C8 -72°; C3-C7-C8-C9 -107°	0.32
4	C1-O2-C3-C4 125°; O2-C3-C4-C5 -169°; C3-C4-C5-O6 4°; O2-C3-C7-C8 64°; C3-C7-C8-C9 84°	0.49
5	C1-O2-C3-C4 161°; O2-C3-C4-C5 57°; C3-C4-C5-O6 96°; O2-C3-C7-C8 174°; C3-C7-C8-C9 97°	0.55

c1ncc2c(n1)CNCCC[C@@H]2CO[C@@]12CCCCC[C@@H]1CCC2

conformer	shape	energy above the lowest (kcal/mol)
1	C11-C12-C13-O14 68°; C12-C13-O14-C15 164°; C13-O14-C15-C16 55°	0.00
2	C11-C12-C13-O14 170°; C12-C13-O14-C15 -169°; C13-O14-C15-C16 -56°	1.10
3	C11-C12-C13-O14 53°; C12-C13-O14-C15 161°; C13-O14-C15-C16 56°	1.20
4	C11-C12-C13-O14 -50°; C12-C13-O14-C15 179°; C13-O14-C15-C16 -178°	1.23
5	C11-C12-C13-O14 57°; C12-C13-O14-C15 -162°; C13-O14-C15-C16 77°	1.53

c1ncc2c(n1)CNCCC[C@@H]2CO[C@]12CCCCC[C@@H]1CCC2

conformer	shape	energy above the lowest (kcal/mol)
1	C11-C12-C13-O14 -54°; C12-C13-O14-C15 172°; C13-O14-C15-C16 -70°	0.00
2	C11-C12-C13-O14 -69°; C12-C13-O14-C15 -164°; C13-O14-C15-C16 -56°	0.18
3	C11-C12-C13-O14 67°; C12-C13-O14-C15 176°; C13-O14-C15-C16 -63°	0.22
4	C11-C12-C13-O14 -172°; C12-C13-O14-C15 -111°; C13-O14-C15-C16 -65°	0.47
5	C11-C12-C13-O14 67°; C12-C13-O14-C15 167°; C13-O14-C15-C16 -174°	2.53